**Calculated proton affinities (gas phase, 298.15 K, ±0.6 kcal/mol)**

c1ccc2c(c1)CNCC2CSc1cc2cnccc2[nH]1:

ion formed: atom, proton affinity (kcal/mol)
c1ccc2c(c1)CNCC2CSc1cc2c[nH+]ccc2[nH]1: N, 245.2
c1ccc2c(c1)C[NH2+]CC2CSc1cc2cnccc2[nH]1: N, 229.0

c1ccc2c(c1)CSCN2:

c1ccc2c(c1)CSC[NH2+]2: N, 215.8
c1ccc2c(c1)C[SH+]CN2: S, 204.2

c1ccc2c(c1)NCN2CNC1CCCCCO1:

c1ccc2c(c1)NC[NH+]2CNC1CCCCCO1: N, 235.7
c1ccc2c(c1)[NH2+]CN2CNC1CCCCCO1: N, 233.3
c1ccc2c(c1)NCN2C[NH2+]C1CCCCCO1: N, 228.2

c1ccc2c(c1)NCO2:

c1ccc2c(c1)[NH2+]CO2: N, 210.3
c1ccc2c(c1)NC[OH+]2: O, 184.2

c1ccc2c(c1)OCC1CCCCC21:

c1ccc2c(c1)[OH+]CC1CCCCC21: O, 193.8

c1ccc2c(c1)ccc1c(OC3CCCCC3)cccc12:

c1ccc2c(c1)ccc1c([OH+]C3CCCCC3)cccc12: O, 201.0

c1ccc2c(c1)ccc1cncnc12:

c1ccc2c(c1)ccc1c[nH+]cnc12: N, 223.5
c1ccc2c(c1)ccc1cnc[nH+]c12: N, 221.5

c1ccc2cc(OCN3CCCOC3)ccc2c1:

c1ccc2cc(OC[NH+]3CCCOC3)ccc2c1: N, 226.7
c1ccc2cc(OCN3CCC[OH+]C3)ccc2c1: O, 211.5

c1ccc2cc3ncncc3cc2c1:

c1ccc2cc3[nH+]cncc3cc2c1: N, 224.2
c1ccc2cc3nc[nH+]cc3cc2c1: N, 224.2

c1ccc2cc3nscc3cc2c1:

c1ccc2cc3[nH+]scc3cc2c1: N, 221.6